Electron affinities of radicals, calculated (gas phase, 298.15 K, ±0.7 kcal/mol):

radical: anion | electron affinity (kcal/mol)
- CC(C)(C)C1OCC[N]CC1CC1(OC(F)(F)F)CCCC1: CC(C)(C)C1OCC[N-]CC1CC1(OC(F)(F)F)CCCC1 | 28.1